## Binding of pairs of molecules (computed, gas phase, best geometry found, against the relaxed molecules far apart, from a machine-learned potential, ±0.004 eV)

pair                      energy gained on contact (eV)
NCN=C=S with O            0.261
BrCCBr with OC=O          0.274
CS(N)(=O)=O with COC      0.363
COC[SiH3] with Oc1ccccc1  0.367